Vibrations, calculated (isolated molecules, harmonic)

OB(O)[C@]12CC[C@@]13CCC[C@H]3CC[C@H]2C(F)(F)F, C12H18BF3O2

Harmonic vibrations (cm^-1): 46, 53, 96, 115, 130, 156, 160, 208, 241, 255, 281, 286, 307, 334, 346, 368, 419, 422, 450, 460, 501, 528, 543, 560, 566, 572, 609, 676, 688, 716, 730, 778, 816, 841, 849, 878, 898, 907, 918, 935, 947, 953, 971, 994, 1001, 1018, 1024, 1029, 1047, 1090, 1100, 1126, 1134, 1149, 1173, 1178, 1194, 1200, 1208, 1228, 1236, 1242, 1258, 1264, 1275, 1311, 1324, 1326, 1336, 1344, 1350, 1353, 1362, 1369, 1371, 1389, 1443, 1490, 1495, 1501, 1504, 1508, 1514, 1530, 3022, 3030, 3038, 3061, 3061, 3072, 3075, 3076, 3078, 3082, 3096, 3102, 3108, 3119, 3151, 3154, 3859, 3873
Zero-point energy: 188.1 kcal/mol
Entropy at 298.15 K (vibrations below 60 cm^-1 counted as 60): 519.5 J/(mol K)
Rotational constants (GHz): 0.552, 0.427, 0.339

OB(O)[C@@]12CCCC[C@]1(NC#Cc1ccncc1)CCCC2, C17H23BN2O2

Harmonic vibrations (cm^-1): 16, 19, 30, 64, 92, 104, 124, 158, 174, 187, 219, 239, 264, 280, 308, 318, 340, 355, 362, 382, 393, 410, 433, 454, 466, 485, 500, 506, 520, 535, 538, 558, 599, 623, 659, 672, 679, 746, 751, 786, 796, 808, 821, 829, 864, 868, 877, 900, 909, 927, 944, 977, 987, 994, 1002, 1004, 1012, 1024, 1035, 1042, 1087, 1088, 1095, 1099, 1103, 1112, 1120, 1141, 1170, 1190, 1198, 1213, 1215, 1240, 1245, 1267, 1292, 1304, 1314, 1326, 1351, 1354, 1361, 1371, 1373, 1380, 1381, 1386, 1394, 1398, 1401, 1441, 1441, 1468, 1484, 1490, 1491, 1499, 1500, 1508, 1513, 1521, 1532, 1585, 1643, 2299, 3008, 3020, 3023, 3024, 3027, 3035, 3038, 3050, 3062, 3062, 3070, 3075, 3081, 3085, 3090, 3105, 3172, 3174, 3198, 3208, 3528, 3703, 3905
Zero-point energy: 241.7 kcal/mol
Entropy at 298.15 K (vibrations below 60 cm^-1 counted as 60): 592.4 J/(mol K)
Rotational constants (GHz): 0.588, 0.154, 0.151

OB(O)[C@@]12CCCC[C@@]1(NC#Cc1ccncc1)CCCC2, C17H23BN2O2

Harmonic vibrations (cm^-1): 15, 21, 31, 49, 77, 106, 123, 134, 163, 177, 200, 252, 273, 287, 292, 336, 343, 364, 378, 383, 384, 410, 424, 433, 461, 482, 510, 514, 517, 526, 535, 542, 573, 606, 622, 678, 681, 699, 746, 758, 775, 807, 820, 830, 856, 866, 877, 885, 906, 925, 945, 977, 983, 994, 1001, 1004, 1006, 1019, 1038, 1042, 1071, 1084, 1087, 1097, 1103, 1116, 1126, 1152, 1154, 1167, 1185, 1209, 1212, 1240, 1246, 1271, 1286, 1291, 1295, 1319, 1351, 1351, 1357, 1368, 1372, 1377, 1378, 1380, 1387, 1394, 1396, 1416, 1442, 1452, 1487, 1491, 1495, 1496, 1499, 1507, 1509, 1524, 1533, 1582, 1643, 2290, 3002, 3004, 3014, 3015, 3024, 3041, 3043, 3044, 3052, 3064, 3075, 3076, 3079, 3086, 3110, 3115, 3170, 3172, 3203, 3207, 3590, 3831, 3885
Zero-point energy: 241.2 kcal/mol
Entropy at 298.15 K (vibrations below 60 cm^-1 counted as 60): 598.8 J/(mol K)
Rotational constants (GHz): 0.661, 0.132, 0.124

OB(O)[C@]12CCCC[C@]1(S)CCN2, C8H16BNO2S

Harmonic vibrations (cm^-1): 70, 122, 130, 144, 165, 186, 222, 257, 304, 312, 327, 356, 379, 425, 454, 486, 518, 546, 595, 611, 655, 701, 718, 808, 822, 828, 851, 870, 883, 894, 932, 948, 956, 981, 1016, 1037, 1062, 1083, 1095, 1121, 1123, 1143, 1163, 1165, 1196, 1230, 1243, 1287, 1291, 1302, 1319, 1352, 1364, 1372, 1376, 1381, 1395, 1436, 1454, 1490, 1493, 1499, 1504, 1512, 1515, 2707, 3012, 3033, 3043, 3048, 3052, 3065, 3066, 3084, 3098, 3100, 3107, 3122, 3508, 3619, 3839
Zero-point energy: 155.8 kcal/mol
Entropy at 298.15 K (vibrations below 60 cm^-1 counted as 60): 453.7 J/(mol K)
Rotational constants (GHz): 0.943, 0.775, 0.579

OB(O)[C@]12CCCC[C@@]1(S)CCN2, C8H16BNO2S

Harmonic vibrations (cm^-1): 73, 109, 130, 152, 181, 218, 233, 273, 288, 328, 339, 341, 354, 406, 438, 488, 498, 560, 578, 606, 684, 693, 720, 723, 815, 834, 864, 879, 894, 902, 927, 968, 971, 981, 1025, 1035, 1047, 1067, 1074, 1096, 1108, 1142, 1158, 1188, 1210, 1231, 1259, 1272, 1289, 1307, 1315, 1354, 1360, 1374, 1383, 1392, 1418, 1433, 1486, 1492, 1496, 1497, 1502, 1513, 1526, 2697, 3027, 3028, 3036, 3039, 3061, 3068, 3071, 3077, 3084, 3090, 3102, 3122, 3469, 3789, 3840
Zero-point energy: 156.0 kcal/mol
Entropy at 298.15 K (vibrations below 60 cm^-1 counted as 60): 452.7 J/(mol K)
Rotational constants (GHz): 0.797, 0.753, 0.655

OB(O)[C@]12CCCC[C@@H]1CCC2, C9H17BO2

Harmonic vibrations (cm^-1): 17, 132, 143, 152, 209, 254, 295, 316, 337, 378, 414, 446, 482, 499, 533, 582, 603, 614, 672, 701, 780, 809, 855, 856, 884, 908, 942, 945, 957, 1013, 1020, 1030, 1043, 1076, 1088, 1093, 1102, 1137, 1146, 1171, 1211, 1221, 1231, 1268, 1284, 1288, 1297, 1324, 1326, 1342, 1350, 1365, 1376, 1384, 1394, 1411, 1429, 1489, 1494, 1495, 1498, 1510, 1514, 1531, 2946, 2993, 3013, 3022, 3031, 3036, 3042, 3050, 3054, 3062, 3072, 3089, 3093, 3106, 3108, 3836, 3888
Zero-point energy: 163.1 kcal/mol
Entropy at 298.15 K (vibrations below 60 cm^-1 counted as 60): 424.8 J/(mol K)
Rotational constants (GHz): 1.244, 0.915, 0.747